**Computed conformers (isolated molecules, atoms numbered as in the SMILES, hydrogens last, machine-learned potential, ±0.1 kcal/mol)**

C=C([C@@H]1CO1)P(C)C

conformer: shape | relative energy (kcal/mol)
1: C1-C2-C3-C4 73°; C1-C2-P6-C7 120° | 0.00
2: C1-C2-C3-C4 -48°; C1-C2-P6-C7 107° | 1.26
3: C1-C2-C3-C4 -34°; C1-C2-P6-C7 -117° | 1.39
4: C1-C2-C3-C4 72°; C1-C2-P6-C7 49° | 2.01

C=C([C@@H]1CO1)S(C)(=O)=O

1: C1-C2-C3-C4 75°; C1-C2-S6-C7 -110° | 0.00
2: C1-C2-C3-C4 -38°; C1-C2-S6-C7 114° | 0.07
3: C1-C2-C3-C4 66°; C1-C2-S6-C7 105° | 0.31

C=C([C@@H]1CO1)[N+](=O)[O-]

1: C1-C2-C3-C4 73°; C1-C2-N6-O7 -177° | 0.00
2: C1-C2-C3-C4 -33°; C1-C2-N6-O7 -171° | 2.45

C=C(CN)[C@@H]1CO1

1: C1-C2-C3-N4 117°; C2-C3-N4-H12 -67°; C1-C2-C5-C6 69° | 0.00
2: C1-C2-C3-N4 -125°; C2-C3-N4-H12 -175°; C1-C2-C5-C6 65° | 0.04
3: C1-C2-C3-N4 0°; C2-C3-N4-H12 58°; C1-C2-C5-C6 71° | 0.29
4: C1-C2-C3-N4 -114°; C2-C3-N4-H12 54°; C1-C2-C5-C6 70° | 0.53
5: C1-C2-C3-N4 6°; C2-C3-N4-H12 -176°; C1-C2-C5-C6 71° | 0.77

C=C(CO)[C@@H]1CO1

1: C1-C2-C3-O4 -112°; C2-C3-O4-H12 -54°; C1-C2-C5-C6 -142°; hydrogen bond O4-H···O7 2.05 Å | 0.00
2: C1-C2-C3-O4 116°; C2-C3-O4-H12 -59°; C1-C2-C5-C6 68° | 1.40
3: C1-C2-C3-O4 -122°; C2-C3-O4-H12 59°; C1-C2-C5-C6 67° | 1.52
4: C1-C2-C3-O4 7°; C2-C3-O4-H12 59°; C1-C2-C5-C6 71° | 2.14
5: C1-C2-C3-O4 5°; C2-C3-O4-H12 70°; C1-C2-C5-C6 -42° | 2.96

C=C(Cc1ccccc1)[C@@H]1CO1

1: C1-C2-C3-C4 -118°; C2-C3-C4-C5 -118°; C1-C2-C10-C11 71° | 0.00
2: C1-C2-C3-C4 -119°; C2-C3-C4-C5 66°; C1-C2-C10-C11 73° | 0.01
3: C1-C2-C3-C4 116°; C2-C3-C4-C5 -50°; C1-C2-C10-C11 69° | 0.34
4: C1-C2-C3-C4 -2°; C2-C3-C4-C5 90°; C1-C2-C10-C11 71° | 0.60
5: C1-C2-C3-C4 2°; C2-C3-C4-C5 86°; C1-C2-C10-C11 -43° | 1.52